Relaxed molecules, computed positions (Å). Atoms in the order of the SMILES, hydrogens last

{"atoms": ["C", "C", "C", "C", "C", "S", "C", "C", "C", "N", "H", "H", "H", "H", "H", "H", "H", "H", "H", "H", "H"],
 "positions": [[-0.746, 1.662, -1.196], [-0.738, 0.343, -1.005], [0.388, -0.399, -0.367], [0.903, -1.548, -1.232], [1.544, -1.049, -2.519], [-0.154, -1.154, 1.21], [-0.629, 0.254, 2.099], [-0.921, 0.235, 3.411], [-1.347, 1.419, 4.078], [-1.69, 2.378, 4.633], [0.094, 2.276, -0.898], [-1.586, 2.158, -1.659], [-1.588, -0.26, -1.305], [1.208, 0.284, -0.138], [1.627, -2.127, -0.654], [0.069, -2.217, -1.458], [1.92, -1.883, -3.109], [2.38, -0.385, -2.302], [0.829, -0.497, -3.127], [-0.717, 1.173, 1.533], [-0.849, -0.666, 4.002]]}

Bonds of each atom but hydrogen, with their lengths:
C1: C2 1.333, H11 1.082, H12 1.080
C2: C1 1.333, C3 1.492, H13 1.084
C3: C2 1.492, C4 1.528, S6 1.830, H14 1.091
C4: C3 1.528, C5 1.522, H15 1.092, H16 1.093
C5: C4 1.522, H17 1.089, H18 1.089, H19 1.089
S6: C3 1.830, C7 1.732
C7: S6 1.732, C8 1.344, H20 1.083
C8: C7 1.344, C9 1.424, H21 1.080
C9: C8 1.424, N10 1.160
N10: C9 1.160

Double bonds: C1=C2, C7=C8
Triple bond: C9#N10

C3 [C@H]: H14, C4, S6 anticlockwise seen from C2
C7=C8 E: S6 and C9 on opposite sides

SMILES: C=C[C@H](CC)S/C=C/C#N

---

{"atoms": ["C", "O", "C", "C", "C", "C", "C", "C", "Br", "S", "C", "O", "O", "C", "C", "H", "H", "H", "H", "H", "H", "H", "H", "H", "H", "H", "H", "H"],
 "positions": [[-4.831, 1.762, 0.046], [-3.925, 1.378, 1.062], [-2.798, 0.73, 0.666], [-2.49, 0.42, -0.654], [-1.3, -0.249, -0.943], [-0.415, -0.615, 0.06], [0.884, -1.304, -0.253], [2.063, -0.338, -0.217], [1.99, 0.942, -1.666], [3.592, -1.287, -0.273], [4.881, -0.084, -0.304], [3.648, -1.964, 0.991], [3.627, -2.034, -1.491], [-0.745, -0.301, 1.382], [-1.918, 0.363, 1.687], [-4.363, 2.45, -0.66], [-5.65, 2.262, 0.55], [-5.212, 0.893, -0.492], [-3.154, 0.687, -1.462], [-1.066, -0.483, -1.973], [0.854, -1.78, -1.232], [1.085, -2.081, 0.489], [2.086, 0.239, 0.705], [4.759, 0.59, 0.539], [5.798, -0.658, -0.198], [4.863, 0.449, -1.249], [-0.076, -0.59, 2.184], [-2.18, 0.603, 2.708]]}

Bonds of each atom but hydrogen, with their lengths:
C1: O2 1.414, H16 1.091, H17 1.084, H18 1.091
O2: C1 1.414, C3 1.359
C3: O2 1.359, C4 1.390, C15 1.397
C4: C3 1.390, C5 1.395, H19 1.079
C5: C4 1.395, C6 1.387, H20 1.082
C6: C5 1.387, C7 1.503, C14 1.398
C7: C6 1.503, C8 1.525, H21 1.089, H22 1.093
C8: C7 1.525, Br9 1.935, S10 1.800, H23 1.088
Br9: C8 1.935
S10: C8 1.800, C11 1.763, O12 1.435, O13 1.429
C11: S10 1.763, H24 1.086, H25 1.087, H26 1.085
O12: S10 1.435
O13: S10 1.429
C14: C6 1.398, C15 1.382, H27 1.084
C15: C3 1.397, C14 1.382, H28 1.081

Double bonds: S10=O12, S10=O13
Aromatic bonds: C3:C4, C3:C15, C4:C5, C5:C6, C6:C14, C14:C15

C8 [C@H]: H23, Br9, S10 anticlockwise seen from C7

SMILES: COc1ccc(C[C@H](Br)S(C)(=O)=O)cc1